Relaxed molecules: computed positions (Å); atoms in the order of the SMILES, hydrogens last

# COC(=O)/C=C/CF

{"atoms": ["C", "O", "C", "O", "C", "C", "C", "F", "H", "H", "H", "H", "H", "H", "H"],
 "positions": [[1.735, -2.022, 1.642], [1.285, -1.336, 0.47], [0.305, -0.446, 0.692], [-0.172, -0.238, 1.781], [-0.094, 0.22, -0.566], [-1.061, 1.134, -0.548], [-1.548, 1.866, -1.746], [-0.87, 1.479, -2.884], [0.916, -2.574, 2.096], [2.131, -1.313, 2.365], [2.512, -2.698, 1.303], [0.417, -0.06, -1.474], [-1.54, 1.375, 0.395], [-1.408, 2.941, -1.621], [-2.61, 1.673, -1.906]]}

# NC/C=C\C=C/c1ccc(N)cc1

{"atoms": ["N", "C", "C", "C", "C", "C", "C", "C", "C", "C", "N", "C", "C", "H", "H", "H", "H", "H", "H", "H", "H", "H", "H", "H", "H", "H", "H"],
 "positions": [[-3.194, 1.789, -3.709], [-2.098, 2.223, -2.835], [-2.11, 1.59, -1.477], [-1.195, 0.742, -0.975], [-0.023, 0.246, -1.677], [0.99, -0.455, -1.127], [1.202, -0.759, 0.292], [0.895, 0.14, 1.319], [1.118, -0.182, 2.65], [1.664, -1.417, 3.002], [1.831, -1.768, 4.342], [1.995, -2.315, 1.984], [1.776, -1.982, 0.656], [-3.193, 0.778, -3.767], [-4.083, 2.045, -3.298], [-1.158, 2.028, -3.348], [-2.175, 3.307, -2.734], [-2.971, 1.829, -0.86], [-1.357, 0.358, 0.025], [0.016, 0.403, -2.747], [1.738, -0.856, -1.803], [0.505, 1.118, 1.073], [0.876, 0.534, 3.424], [2.547, -2.456, 4.505], [1.928, -0.984, 4.966], [2.426, -3.274, 2.238], [2.046, -2.689, -0.117]]}

# COC[C@@H](Br)CO

{"atoms": ["C", "O", "C", "C", "Br", "C", "O", "H", "H", "H", "H", "H", "H", "H", "H", "H"],
 "positions": [[-2.172, -0.934, -0.204], [-0.868, -0.476, -0.504], [-0.48, 0.576, 0.36], [0.912, 1.025, -0.034], [1.41, 2.439, 1.21], [1.954, -0.081, 0.036], [1.806, -0.989, -1.034], [-2.402, -1.733, -0.903], [-2.227, -1.317, 0.818], [-2.899, -0.128, -0.322], [-0.472, 0.228, 1.401], [-1.185, 1.409, 0.284], [0.914, 1.477, -1.022], [2.949, 0.348, -0.05], [1.882, -0.581, 1.008], [0.882, -1.259, -1.045]]}

# O=C(CC(F)F)[C@@H](O)S

{"atoms": ["O", "C", "C", "C", "F", "F", "C", "O", "S", "H", "H", "H", "H", "H", "H"],
 "positions": [[0.465, -1.574, -0.08], [0.011, -0.488, -0.368], [0.791, 0.789, -0.184], [1.726, 0.701, 0.995], [1.001, 0.66, 2.143], [2.493, 1.819, 1.043], [-1.391, -0.408, -0.941], [-1.788, -1.631, -1.448], [-2.459, 0.257, 0.392], [1.384, 0.943, -1.088], [0.129, 1.642, -0.054], [2.376, -0.169, 0.976], [-1.449, 0.35, -1.722], [-1.246, -2.295, -0.999], [-2.04, -0.597, 1.335]]}

# CO/C(CSC)=N\CC(F)F

{"atoms": ["C", "O", "C", "C", "S", "C", "N", "C", "C", "F", "F", "H", "H", "H", "H", "H", "H", "H", "H", "H", "H", "H"],
 "positions": [[-1.556, 1.525, 1.824], [-1.24, 0.36, 1.065], [-0.555, 0.481, -0.096], [0.011, 1.804, -0.506], [1.512, 2.216, 0.426], [2.59, 0.889, -0.139], [-0.332, -0.536, -0.821], [-0.833, -1.81, -0.344], [-0.206, -2.901, -1.167], [-0.756, -4.099, -0.826], [1.123, -2.985, -0.897], [-0.655, 2.068, 2.103], [-2.236, 2.175, 1.275], [-2.054, 1.162, 2.717], [-0.68, 2.627, -0.333], [0.243, 1.753, -1.565], [2.184, -0.085, 0.12], [3.541, 1.035, 0.368], [2.739, 0.948, -1.215], [-0.598, -1.992, 0.708], [-1.917, -1.872, -0.459], [-0.322, -2.759, -2.239]]}

# CC(=O)OCC(=O)/N=C\[N+](=O)[O-]

{"atoms": ["C", "C", "O", "O", "C", "C", "O", "N", "C", "N", "O", "O", "H", "H", "H", "H", "H", "H"],
 "positions": [[-1.047, -2.352, 1.196], [-0.721, -0.919, 0.916], [0.141, -0.272, 1.451], [-1.524, -0.426, -0.052], [-1.352, 0.949, -0.384], [-0.319, 1.182, -1.47], [-0.422, 2.045, -2.295], [0.719, 0.217, -1.534], [1.806, 0.283, -0.934], [2.186, 1.403, -0.017], [3.3, 1.311, 0.471], [1.381, 2.298, 0.159], [-0.426, -2.709, 2.008], [-2.1, -2.449, 1.448], [-0.866, -2.94, 0.298], [-1.048, 1.521, 0.492], [-2.307, 1.302, -0.759], [2.602, -0.446, -0.996]]}

# C=CC/C=C/OCC(=C)C(N)=O

{"atoms": ["C", "C", "C", "C", "C", "O", "C", "C", "C", "C", "N", "O", "H", "H", "H", "H", "H", "H", "H", "H", "H", "H", "H", "H", "H"],
 "positions": [[0.654, -4.373, -1.6], [0.597, -3.563, -0.545], [1.608, -2.495, -0.241], [0.99, -1.126, -0.259], [0.927, -0.37, 0.838], [0.378, 0.871, 0.966], [-0.176, 1.424, -0.227], [-0.737, 2.781, 0.07], [-0.269, 3.874, -0.532], [-1.898, 2.935, 1.013], [-2.174, 1.841, 1.775], [-2.56, 3.955, 1.062], [1.469, -4.309, -2.311], [-0.104, -5.12, -1.78], [-0.233, -3.644, 0.149], [2.051, -2.676, 0.741], [2.415, -2.553, -0.975], [0.569, -0.792, -1.197], [1.339, -0.698, 1.782], [-0.96, 0.755, -0.596], [0.603, 1.501, -0.987], [-0.729, 4.832, -0.335], [0.56, 3.823, -1.222], [-1.45, 1.158, 1.923], [-2.872, 1.966, 2.487]]}

# SBCBr

{"atoms": ["S", "B", "C", "Br", "H", "H", "H", "H"],
 "positions": [[-1.398, 1.119, 1.066], [-0.128, -0.085, 0.869], [0.601, -0.48, -0.461], [0.054, 0.451, -2.08], [-1.469, 1.5, -0.221], [0.205, -0.654, 1.86], [1.672, -0.309, -0.368], [0.463, -1.54, -0.667]]}